Computed vibrations of C=Cc1coc([C@@H](O)C=O)c1N, C8H9NO3 (gas phase, harmonic)

Frequencies (harmonic, cm-1): 30, 62, 106, 132, 163, 215, 248, 286, 310, 351, 368, 393, 408, 503, 524, 594, 615, 650, 704, 728, 733, 790, 795, 832, 880, 938, 972, 1022, 1027, 1053, 1130, 1170, 1204, 1256, 1272, 1283, 1296, 1334, 1358, 1382, 1438, 1455, 1491, 1584, 1646, 1675, 1714, 1771, 2984, 3004, 3154, 3163, 3253, 3277, 3528, 3626, 3690
Zero-point energy: 428 kJ/mol
Entropy at 298.15 K (vibrations below 60 cm^-1 counted as 60): 441.0 J/(mol K)
Rotational constants (GHz): 1.881, 0.585, 0.505